Calculated positions (Å), relaxed molecules. Atoms in the order of the SMILES, hydrogens last

atom x y z
C1 -2.56 1.89 -1.54
S2 -0.95 1.40 -1.01
O3 -0.40 2.44 -0.19
O4 -0.22 0.91 -2.14
C5 -1.34 -0.03 0.08
O6 -2.50 -0.33 0.21
C7 -0.22 -0.73 0.72
C8 1.06 -0.38 0.56
C9 2.20 -1.13 1.18
O10 1.69 -2.21 1.91
O11 3.12 -1.53 0.20
H12 -2.38 2.74 -2.19
H13 -3.15 2.18 -0.67
H14 -3.03 1.07 -2.08
H15 -0.50 -1.57 1.35
H16 1.35 0.45 -0.06
H17 2.77 -0.45 1.83
H18 2.44 -2.67 2.30
H19 2.64 -2.04 -0.46

Bonds of each atom but hydrogen, with their lengths:
C1: S2 1.76, H12 1.09, H13 1.09, H14 1.09
S2: C1 1.76, O3 1.43, O4 1.43, C5 1.84
O3: S2 1.43
O4: S2 1.43
C5: S2 1.84, O6 1.21, C7 1.47
O6: C5 1.21
C7: C5 1.47, C8 1.34, H15 1.09
C8: C7 1.34, C9 1.50, H16 1.08
C9: C8 1.50, O10 1.40, O11 1.40, H17 1.10
O10: C9 1.40, H18 0.96
O11: C9 1.40, H19 0.96

Double bonds: S2=O3, S2=O4, C5=O6, C7=C8

SMILES: CS(=O)(=O)C(=O)/C=C/C(O)O


atom x y z
C1 -3.07 -2.18 -0.21
S2 -2.87 -1.39 1.35
O3 -3.77 -2.00 2.29
O4 -2.91 0.03 1.14
C5 -1.21 -1.83 1.85
C6 -0.16 -1.44 0.86
C7 0.51 -2.42 0.12
C8 1.46 -2.05 -0.82
C9 1.75 -0.71 -1.04
C10 1.08 0.28 -0.30
C11 1.37 1.71 -0.53
C12 0.35 2.67 -0.50
C13 0.67 4.00 -0.72
N14 1.91 4.45 -0.96
C15 2.87 3.53 -0.99
C16 2.66 2.17 -0.79
C17 0.14 -0.10 0.64
H18 -4.09 -1.94 -0.52
H19 -2.35 -1.78 -0.92
H20 -2.96 -3.26 -0.09
H21 -1.22 -2.91 2.04
H22 -1.10 -1.31 2.81
H23 0.29 -3.46 0.29
H24 1.97 -2.81 -1.40
H25 2.47 -0.42 -1.79
H26 -0.67 2.38 -0.32
H27 -0.11 4.75 -0.70
H28 3.87 3.90 -1.19
H29 3.50 1.48 -0.81
H30 -0.38 0.66 1.22

Bonds of each atom but hydrogen, with their lengths:
C1: S2 1.76, H18 1.09, H19 1.09, H20 1.09
S2: C1 1.76, O3 1.44, O4 1.44, C5 1.79
O3: S2 1.44
O4: S2 1.44
C5: S2 1.79, C6 1.49, H21 1.10, H22 1.10
C6: C5 1.49, C7 1.40, C17 1.39
C7: C6 1.40, C8 1.39, H23 1.08
C8: C7 1.39, C9 1.39, H24 1.08
C9: C8 1.39, C10 1.41, H25 1.08
C10: C9 1.41, C11 1.48, C17 1.38
C11: C10 1.48, C12 1.40, C16 1.39
C12: C11 1.40, C13 1.39, H26 1.08
C13: C12 1.39, N14 1.34, H27 1.08
N14: C13 1.34, C15 1.33
C15: N14 1.33, C16 1.39, H28 1.08
C16: C11 1.39, C15 1.39, H29 1.09
C17: C6 1.39, C10 1.38, H30 1.09

Double bonds: S2=O3, S2=O4
Aromatic bonds: C6:C7, C6:C17, C7:C8, C8:C9, C9:C10, C10:C17, C11:C12, C11:C16, C12:C13, C13:N14, N14:C15, C15:C16

SMILES: CS(=O)(=O)Cc1cccc(-c2ccncc2)c1


atom x y z
C1 1.92 1.12 -0.65
O2 0.81 0.38 -1.13
C3 -0.10 0.00 -0.15
O4 -0.62 1.10 0.54
C5 -1.20 -0.73 -0.90
O6 -1.92 0.19 -1.71
O7 0.57 -0.82 0.75
C8 -0.09 -1.05 1.99
H9 2.55 0.50 -0.02
H10 2.48 1.43 -1.53
H11 1.60 2.00 -0.09
H12 -1.32 1.45 -0.02
H13 -0.75 -1.53 -1.48
H14 -1.92 -1.15 -0.19
H15 -1.30 0.51 -2.37
H16 -0.12 -0.15 2.59
H17 -1.10 -1.43 1.85
H18 0.51 -1.81 2.50

Bonds of each atom but hydrogen, with their lengths:
C1: O2 1.42, H9 1.09, H10 1.09, H11 1.09
O2: C1 1.42, C3 1.39
C3: O2 1.39, O4 1.40, C5 1.52, O7 1.39
O4: C3 1.40, H12 0.96
C5: C3 1.52, O6 1.42, H13 1.09, H14 1.09
O6: C5 1.42, H15 0.96
O7: C3 1.39, C8 1.42
C8: O7 1.42, H16 1.08, H17 1.09, H18 1.09

SMILES: COC(O)(CO)OC


atom x y z
C1 -4.00 1.11 -1.25
C2 -3.11 0.24 -0.77
C3 -2.29 0.46 0.47
C4 -0.83 0.51 0.17
C5 0.08 -0.35 0.63
C6 1.49 -0.24 0.30
N7 2.37 -1.05 0.74
B8 3.77 -0.85 0.40
O9 4.30 0.40 0.35
O10 4.58 -1.93 0.17
H11 -4.20 2.04 -0.73
H12 -4.55 0.91 -2.15
H13 -2.92 -0.68 -1.31
H14 -2.61 1.39 0.94
H15 -2.48 -0.35 1.18
H16 -0.50 1.31 -0.49
H17 -0.20 -1.17 1.29
H18 1.76 0.61 -0.35
H19 5.24 0.39 0.15
H20 4.10 -2.75 0.27

Bonds of each atom but hydrogen, with their lengths:
C1: C2 1.33, H11 1.08, H12 1.07
C2: C1 1.33, C3 1.50, H13 1.08
C3: C2 1.50, C4 1.49, H14 1.09, H15 1.09
C4: C3 1.49, C5 1.33, H16 1.09
C5: C4 1.33, C6 1.45, H17 1.09
C6: C5 1.45, N7 1.27, H18 1.10
N7: C6 1.27, B8 1.45
B8: N7 1.45, O9 1.36, O10 1.37
O9: B8 1.36, H19 0.96
O10: B8 1.37, H20 0.96

Double bonds: C1=C2, C4=C5, C6=N7

SMILES: C=CC/C=C/C=N/B(O)O


atom x y z
N1 0.64 0.55 -2.89
C2 -0.14 0.26 -2.09
C3 -1.08 -0.11 -1.03
C4 -0.43 -1.00 0.03
C5 0.84 -0.41 0.63
C6 0.68 0.99 1.18
Cl7 -0.60 1.08 2.43
H8 -1.93 -0.63 -1.49
H9 -1.47 0.80 -0.58
H10 -1.16 -1.17 0.82
H11 -0.19 -1.97 -0.41
H12 1.20 -1.07 1.43
H13 1.62 -0.37 -0.13
H14 1.60 1.33 1.67
H15 0.41 1.71 0.41

Bonds of each atom but hydrogen, with their lengths:
N1: C2 1.15
C2: N1 1.15, C3 1.46
C3: C2 1.46, C4 1.53, H8 1.10, H9 1.09
C4: C3 1.53, C5 1.52, H10 1.09, H11 1.09
C5: C4 1.52, C6 1.51, H12 1.10, H13 1.09
C6: C5 1.51, Cl7 1.79, H14 1.10, H15 1.09
Cl7: C6 1.79

Triple bond: N1#C2

SMILES: N#CCCCCCl


atom x y z
C1 0.31 1.86 0.95
Si2 -0.64 0.29 0.64
C3 -0.57 -0.85 2.12
C4 -2.41 0.68 0.20
C5 0.13 -0.59 -0.83
N6 0.48 0.27 -1.97
C7 1.56 -0.34 -1.22
C8 2.26 -1.49 -1.84
O9 1.81 -2.09 -2.80
H10 -0.21 2.48 1.68
H11 1.31 1.65 1.35
H12 0.42 2.43 0.03
H13 -1.10 -1.79 1.92
H14 -1.04 -0.39 2.99
H15 0.46 -1.09 2.38
H16 -2.98 -0.23 0.00
H17 -2.91 1.21 1.01
H18 -2.46 1.31 -0.69
H19 -0.21 -1.59 -1.09
H20 0.38 -0.27 -2.83
H21 2.17 0.32 -0.62
H22 3.22 -1.79 -1.39

Bonds of each atom but hydrogen, with their lengths:
C1: Si2 1.86, H10 1.09, H11 1.10, H12 1.09
Si2: C1 1.86, C3 1.87, C4 1.87, C5 1.88
C3: Si2 1.87, H13 1.10, H14 1.09, H15 1.09
C4: Si2 1.87, H16 1.09, H17 1.09, H18 1.09
C5: Si2 1.88, N6 1.47, C7 1.50, H19 1.09
N6: C5 1.47, C7 1.45, H20 1.02
C7: C5 1.50, N6 1.45, C8 1.48, H21 1.08
C8: C7 1.48, O9 1.22, H22 1.10
O9: C8 1.22

Double bond: C8=O9

SMILES: C[Si](C)(C)[C@H]1N[C@@H]1C=O